## Acidities, calculated (isolated molecules, 298.15 K, machine-learned potential, ±0.5 kcal/mol)

### O=CCC(O)C1CO1

| ion formed | atom | deprotonation enthalpy (kcal/mol) |
| --- | --- | --- |
| O=C[CH-]C(O)C1CO1 | C | 350.6 |
| O=CCC([O-])C1CO1 | O | 361.0 |

### O=CCC(O)CF

| ion formed | atom | deprotonation enthalpy (kcal/mol) |
| --- | --- | --- |
| O=C[CH-]C(O)CF | C | 350.0 |
| O=CCC([O-])CF | O | 359.6 |

### O=CCC(O)c1ccccc1

| ion formed | atom | deprotonation enthalpy (kcal/mol) |
| --- | --- | --- |
| O=C[CH-]C(O)c1ccccc1 | C | 350.7 |
| O=CCC([O-])c1ccccc1 | O | 359.4 |

### O=CCC(O)c1cccs1

| ion formed | atom | deprotonation enthalpy (kcal/mol) |
| --- | --- | --- |
| O=C[CH-]C(O)c1cccs1 | C | 349.2 |
| O=CCC([O-])c1cccs1 | O | 356.7 |